Enthalpies of homolysis (calculated, gas phase, 298.15 K, from a machine-learned potential, ±0.6 kcal/mol):

O=[N+]([O-])c1ccc2ccc(O)nc2c1

bond: radicals formed; enthalpy of homolysis (kcal/mol)
C-O: O=[N+]([O-])c1ccc2cc[c]nc2c1 + hydroxyl radical ([OH]); 115.8
C-H: O=[N+]([O-])c1[c]cc2ccc(O)nc2c1 + hydrogen atom ([H]); 116.1
C-H: O=[N+]([O-])c1c[c]c2ccc(O)nc2c1 + hydrogen atom ([H]); 113.6
C-H: O=[N+]([O-])c1ccc2[c]cc(O)nc2c1 + hydrogen atom ([H]); 113.5
C-H: O=[N+]([O-])c1ccc2c[c]c(O)nc2c1 + hydrogen atom ([H]); 115.0
O-H: [O]c1ccc2ccc([N+](=O)[O-])cc2n1 + hydrogen atom ([H]); 99.5
C-H: O=[N+]([O-])c1[c]c2nc(O)ccc2cc1 + hydrogen atom ([H]); 117.7
C-N: O=[N+][O-] + Oc1ccc2cc[c]cc2n1; 72.9

C=CCC(N)(C#N)C[Si](C)(C)C

C-C: vinyl radical ([CH]=C) + [CH2]C(N)(C#N)C[Si](C)(C)C; 102.9
C-C: allyl radical ([CH2]C=C) + C[Si](C)(C)C[C](N)C#N; 57.4
C-N: C=CC[C](C#N)C[Si](C)(C)C + amino radical ([NH2]); 74.4
C-C: C=CC[C](N)C[Si](C)(C)C + [C]#N; 110.3
C-C: C=CC[C](N)C#N + [CH2][Si](C)(C)C; 72.7
C-Si: [CH2]C(N)(C#N)CC=C + C[Si](C)C; 91.3
C-Si: C=CCC(N)(C#N)C[Si](C)C + methyl radical ([CH3]); 91.7
C-H: [CH]=CCC(N)(C#N)C[Si](C)(C)C + hydrogen atom ([H]); 111.4
C-H: C=[C]CC(N)(C#N)C[Si](C)(C)C + hydrogen atom ([H]); 108.8
C-H: C=C[CH]C(N)(C#N)C[Si](C)(C)C + hydrogen atom ([H]); 87.1
N-H: C=CCC([NH])(C#N)C[Si](C)(C)C + hydrogen atom ([H]); 103.1
C-H: C=CCC(N)(C#N)[CH][Si](C)(C)C + hydrogen atom ([H]); 98.1
C-H: [CH2][Si](C)(C)CC(N)(C#N)CC=C + hydrogen atom ([H]); 100.8

O=C1OCC(c2ccc(C(F)(F)F)cc2)C1CO

C-C: O=C1OC[CH]C1CO + FC(F)(F)c1cc[c]cc1; 102.2
C-C: O=C1OCC(c2cc[c]cc2)C1CO + F[C](F)F; 110.4
C-F: O=C1OCC(c2ccc([C](F)F)cc2)C1CO + fluorine atom ([F]); 118.9
C-C: O=C1[CH]C(c2ccc(C(F)(F)F)cc2)CO1 + [CH2]O; 85.0
C-O: [CH2]C1C(=O)OCC1c1ccc(C(F)(F)F)cc1 + hydroxyl radical ([OH]); 96.7
C-H: O=C1O[CH]C(c2ccc(C(F)(F)F)cc2)C1CO + hydrogen atom ([H]); 97.3
C-H: O=C1OC[C](c2ccc(C(F)(F)F)cc2)C1CO + hydrogen atom ([H]); 87.0
C-H: O=C1OCC(c2[c]cc(C(F)(F)F)cc2)C1CO + hydrogen atom ([H]); 112.4
C-H: O=C1OCC(c2c[c]c(C(F)(F)F)cc2)C1CO + hydrogen atom ([H]); 114.2
C-H: O=C1OCC(c2ccc(C(F)(F)F)cc2)[C]1CO + hydrogen atom ([H]); 94.3
C-H: O=C1OCC(c2ccc(C(F)(F)F)cc2)C1[CH]O + hydrogen atom ([H]); 94.7
O-H: [O]CC1C(=O)OCC1c1ccc(C(F)(F)F)cc1 + hydrogen atom ([H]); 107.3

COc1ccc(CC(=N)OCP(C)C)cc1

C-O: methyl radical ([CH3]) + CP(C)COC(=N)Cc1ccc([O])cc1; 64.7
C-O: methoxy radical (C[O]) + CP(C)COC(=N)Cc1cc[c]cc1; 102.0
C-C: COc1cc[c]cc1 + [CH2]C(=N)OCP(C)C; 98.6
C-C: [CH2]c1ccc(OC)cc1 + CP(C)CO[C]=N; 82.3
C-O: COc1ccc(C[C]=N)cc1 + CP(C)C[O]; 91.9
C-O: COc1ccc(CC(=N)[O])cc1 + [CH2]P(C)C; 74.9
C-P: [CH2]OC(=N)Cc1ccc(OC)cc1 + C[P]C; 70.7
C-P: COc1ccc(CC(=N)OC[P]C)cc1 + methyl radical ([CH3]); 75.3
C-H: [CH2]Oc1ccc(CC(=N)OCP(C)C)cc1 + hydrogen atom ([H]); 97.6
C-H: COc1[c]cc(CC(=N)OCP(C)C)cc1 + hydrogen atom ([H]); 113.0
C-H: COc1c[c]c(CC(=N)OCP(C)C)cc1 + hydrogen atom ([H]); 112.6
C-H: COc1ccc([CH]C(=N)OCP(C)C)cc1 + hydrogen atom ([H]); 86.1
N-H: COc1ccc(CC(=[N])OCP(C)C)cc1 + hydrogen atom ([H]); 97.9
C-H: COc1ccc(CC(=N)O[CH]P(C)C)cc1 + hydrogen atom ([H]); 94.7
C-H: [CH2]P(C)COC(=N)Cc1ccc(OC)cc1 + hydrogen atom ([H]); 98.6